# Acidities (computed, isolated molecules, 298.15 K, ±0.5 kcal/mol)

## C=CCNC(=O)C(N)S(C)(=O)=O

{"ion_formed": "C=CC[N-]C(=O)C(N)S(C)(=O)=O", "atom": "N", "deprotonation_enthalpy_kcal_per_mol": 343.6}
{"ion_formed": "C=CCNC(=O)[C-](N)S(C)(=O)=O", "atom": "C", "deprotonation_enthalpy_kcal_per_mol": 349.9}
{"ion_formed": "C=CCNC(=O)C(N)S([CH2-])(=O)=O", "atom": "C", "deprotonation_enthalpy_kcal_per_mol": 355.6}

## C=CCNC(=O)C(N)[N+](=O)[O-]

{"ion_formed": "C=CCNC(=O)[C-](N)[N+](=O)[O-]", "atom": "C", "deprotonation_enthalpy_kcal_per_mol": 332.4}
{"ion_formed": "C=CC[N-]C(=O)C(N)[N+](=O)[O-]", "atom": "N", "deprotonation_enthalpy_kcal_per_mol": 342.5}

## C=CCNC(=O)C(N)c1ccccc1

{"ion_formed": "C=CC[N-]C(=O)C(N)c1ccccc1", "atom": "N", "deprotonation_enthalpy_kcal_per_mol": 352.4}
{"ion_formed": "C=CCNC(=O)[C-](N)c1ccccc1", "atom": "C", "deprotonation_enthalpy_kcal_per_mol": 360.2}
{"ion_formed": "C=CCNC(=O)C([NH-])c1ccccc1", "atom": "N", "deprotonation_enthalpy_kcal_per_mol": 372.4}

## C=CCNC(=O)CN

{"ion_formed": "C=CC[N-]C(=O)CN", "atom": "N", "deprotonation_enthalpy_kcal_per_mol": 355.4}
{"ion_formed": "C=CCNC(=O)[CH-]N", "atom": "C", "deprotonation_enthalpy_kcal_per_mol": 375.5}

## CC#CC(N)C(=O)NCC1CCC1

{"ion_formed": "CC#CC(N)C(=O)[N-]CC1CCC1", "atom": "N", "deprotonation_enthalpy_kcal_per_mol": 354.2}
{"ion_formed": "CC#C[C-](N)C(=O)NCC1CCC1", "atom": "C", "deprotonation_enthalpy_kcal_per_mol": 359.3}
{"ion_formed": "CC#CC([NH-])C(=O)NCC1CCC1", "atom": "N", "deprotonation_enthalpy_kcal_per_mol": 373.4}

## CC#CCNC(=O)CN

{"ion_formed": "CC#CC[N-]C(=O)CN", "atom": "N", "deprotonation_enthalpy_kcal_per_mol": 354.6}
{"ion_formed": "CC#CCNC(=O)[CH-]N", "atom": "C", "deprotonation_enthalpy_kcal_per_mol": 375.2}

## CC(=O)C(N)C(=O)NCBr

{"ion_formed": "CC(=O)[C-](N)C(=O)NCBr", "atom": "C", "deprotonation_enthalpy_kcal_per_mol": 333.4}
{"ion_formed": "CC(=O)C(N)C(=O)[N-]CBr", "atom": "N", "deprotonation_enthalpy_kcal_per_mol": 338.4}
{"ion_formed": "[CH2-]C(=O)C(N)C(=O)NCBr", "atom": "C", "deprotonation_enthalpy_kcal_per_mol": 347.1}

## CC(=O)C(N)C(=O)NCC#N

{"ion_formed": "CC(=O)[C-](N)C(=O)NCC#N", "atom": "C", "deprotonation_enthalpy_kcal_per_mol": 334.7}
{"ion_formed": "CC(=O)C(N)C(=O)[N-]CC#N", "atom": "N", "deprotonation_enthalpy_kcal_per_mol": 336.2}
{"ion_formed": "[CH2-]C(=O)C(N)C(=O)NCC#N", "atom": "C", "deprotonation_enthalpy_kcal_per_mol": 345.9}
{"ion_formed": "CC(=O)C(N)C(=O)N[CH-]C#N", "atom": "C", "deprotonation_enthalpy_kcal_per_mol": 360.3}